**Computed molecules in contact (gas phase, best geometry found, against the relaxed molecules far apart, from a machine-learned potential, ±0.4 kJ/mol)**

pair: energy gained on contact (kJ/mol); closest contact
CC#CCSC with CF: 15.6; H···F 2.49 Å

19
CC#CCSC and CF, energy gained on contact 15.6 kJ/mol
C -1.511 -2.248 -0.391
C -1.180 -0.905 -0.856
C -0.912 0.212 -1.228
C -0.523 1.550 -1.651
S 0.653 2.343 -0.516
C 1.990 1.146 -0.625
H -1.063 -3.000 -1.038
H -1.136 -2.400 0.620
H -2.588 -2.398 -0.388
H -0.087 1.525 -2.649
H -1.386 2.215 -1.682
H 2.790 1.506 0.019
H 2.360 1.072 -1.645
H 1.658 0.169 -0.280
C 0.181 -0.088 2.462
F 0.266 -1.475 2.457
H -0.337 0.234 1.562
H -0.364 0.221 3.350
H 1.188 0.320 2.478